Conformers (calculated, gas phase, atoms numbered as in the SMILES, hydrogens last, ±0.1 kcal/mol):

N[C@@H](/C=N/O)c1cnno1:

conformer  shape                                                                      ΔE (kcal/mol)
1          H11-N1-C2-C3 70°; N1-C2-C3-N4 -1°; C3-N4-O5-H15 -180°; N1-C2-C6-C7 7°      0.00
2          H11-N1-C2-C3 177°; N1-C2-C3-N4 -121°; C3-N4-O5-H15 178°; N1-C2-C6-C7 -19°  0.19
3          H11-N1-C2-C3 63°; N1-C2-C3-N4 -110°; C3-N4-O5-H15 178°; N1-C2-C6-C7 12°    0.20
4          H11-N1-C2-C3 -64°; N1-C2-C3-N4 -113°; C3-N4-O5-H15 179°; N1-C2-C6-C7 123°  0.52
5          H11-N1-C2-C3 65°; N1-C2-C3-N4 -120°; C3-N4-O5-H15 179°; N1-C2-C6-C7 122°   1.43

N[C@@H](/C=N\O)c1cnno1:

conformer  shape                                                                       ΔE (kcal/mol)
1          H11-N1-C2-C3 64°; N1-C2-C3-N4 -69°; C3-N4-O5-H15 -178°; N1-C2-C6-C7 10°     0.00
2          H11-N1-C2-C3 173°; N1-C2-C3-N4 -160°; C3-N4-O5-H15 177°; N1-C2-C6-C7 -120°  0.69
3          H11-N1-C2-C3 56°; N1-C2-C3-N4 -73°; C3-N4-O5-H15 -177°; N1-C2-C6-C7 -14°    0.70
4          H11-N1-C2-C3 170°; N1-C2-C3-N4 -157°; C3-N4-O5-H15 178°; N1-C2-C6-C7 136°   0.77
5          H11-N1-C2-C3 -60°; N1-C2-C3-N4 -72°; C3-N4-O5-H15 -178°; N1-C2-C6-C7 120°   0.85

CN(c1ccccc1)[C@@H]1C[C@@H]1[C@@H](O)[C@@H]1CN[C@@H]2CC[C@@H]12:

conformer  shape                                                                                                   ΔE (kcal/mol)
1          C1-N2-C3-C4 -157°; C1-N2-C9-C10 -65°; C10-C11-C12-O13 -29°; C11-C12-O13-H34 -50°; C11-C12-C14-C15 176°  0.00
2          C1-N2-C3-C4 -156°; C1-N2-C9-C10 -65°; C10-C11-C12-O13 -29°; C11-C12-O13-H34 -50°; C11-C12-C14-C15 177°  0.96
3          C1-N2-C3-C4 126°; C1-N2-C9-C10 155°; C10-C11-C12-O13 -28°; C11-C12-O13-H34 -44°; C11-C12-C14-C15 -64°   2.27
4          C1-N2-C3-C4 -57°; C1-N2-C9-C10 155°; C10-C11-C12-O13 -28°; C11-C12-O13-H34 -46°; C11-C12-C14-C15 69°    3.51

CC(C)(C)NC(=O)NBr:

conformer  shape                                                    ΔE (kcal/mol)
1          C1-C2-N5-C6 -179°; C2-N5-C6-O7 -4°; N5-C6-N8-Br9 31°     0.00
2          C1-C2-N5-C6 177°; C2-N5-C6-O7 9°; N5-C6-N8-Br9 -166°     2.92
3          C1-C2-N5-C6 -169°; C2-N5-C6-O7 146°; N5-C6-N8-Br9 -166°  6.00